Calculated positions (Å) and forces (eV/Å, ±0.009), one bond to hydrogen stretched or pressed. Atoms in the order of the SMILES, hydrogens last

molecule,bond,relaxed length (Å),length (Å),"force on H, away from its neighbour (eV/Å)",energy above the relaxed shape (eV)
COc1ccc(C/C(CN)=N\O)cc1,O12–H26,0.960,0.845,8.952,0.446

## COc1ccc(C/C(CN)=N\O)cc1

atom x y z Fx Fy Fz
C1 -0.315 -4.724 0.387 0.002 0.022 0.007
O2 0.767 -3.843 0.166 -0.002 0.019 0.005
C3 0.456 -2.549 -0.119 0.021 0.000 -0.008
C4 1.543 -1.697 -0.336 0.006 -0.030 0.007
C5 1.331 -0.365 -0.638 -0.005 0.014 0.002
C6 0.035 0.155 -0.736 -0.012 -0.006 0.015
C7 -0.184 1.615 -1.054 -0.012 0.024 -0.018
C8 0.328 2.484 0.059 0.020 -0.007 0.018
C9 -0.511 2.632 1.294 -0.028 0.037 -0.011
N10 -1.776 3.286 0.955 0.015 -0.004 0.005
N11 1.441 3.114 0.073 -0.047 -0.078 -0.097
O12 2.184 2.900 -1.106 -7.131 -5.139 -1.264
C13 -1.033 -0.701 -0.511 -0.006 0.019 -0.001
C14 -0.838 -2.050 -0.204 -0.028 -0.029 0.002
H15 -0.912 -4.410 1.245 0.006 -0.009 -0.015
H16 0.126 -5.694 0.588 0.000 -0.013 0.009
H17 -0.955 -4.792 -0.495 -0.010 -0.002 -0.002
H18 2.541 -2.104 -0.263 -0.002 -0.003 -0.002
H19 2.177 0.290 -0.802 0.007 0.004 -0.007
H20 0.313 1.883 -1.984 -0.002 -0.001 0.017
H21 -1.251 1.810 -1.156 0.015 -0.007 0.000
H22 -0.742 1.633 1.671 0.005 -0.007 -0.003
H23 0.080 3.154 2.049 0.005 -0.006 0.009
H24 -2.408 3.252 1.743 0.002 -0.003 -0.002
H25 -1.611 4.263 0.753 -0.004 -0.004 0.003
H26 2.858 3.393 -0.975 7.164 5.202 1.328
H27 -2.044 -0.319 -0.576 0.009 -0.003 0.002
H28 -1.695 -2.685 -0.041 0.010 0.011 -0.001